# Calculated conformers (gas phase, atoms numbered as in the SMILES, hydrogens last, ±0.004 eV)

## CNCSc1ncon1

conformer: shape | energy above the lowest (eV)
1: C1-N2-C3-S4 59°; N2-C3-S4-C5 67°; C3-S4-C5-N6 177° | 0.000
2: C1-N2-C3-S4 -60°; N2-C3-S4-C5 -71°; C3-S4-C5-N6 8° | 0.039
3: C1-N2-C3-S4 -64°; N2-C3-S4-C5 -180°; C3-S4-C5-N6 178° | 0.132
4: C1-N2-C3-S4 -175°; N2-C3-S4-C5 -74°; C3-S4-C5-N6 -176° | 0.152
5: C1-N2-C3-S4 -175°; N2-C3-S4-C5 -79°; C3-S4-C5-N6 14° | 0.195

## CNC[Si](C)(C)C(F)(F)[C@@H]1CC[C@@H]1N

1: C1-N2-C3-Si4 179°; N2-C3-Si4-C5 -173°; C3-Si4-C7-F8 -111°; Si4-C7-C10-C11 179°; C12-C13-N14-H33 -36° | 0.000
2: C1-N2-C3-Si4 174°; N2-C3-Si4-C5 -53°; C3-Si4-C7-F8 158°; Si4-C7-C10-C11 -179°; C12-C13-N14-H33 61°; hydrogen bond N2-H···N14 2.07 Å | 0.014
3: C1-N2-C3-Si4 -177°; N2-C3-Si4-C5 -43°; C3-Si4-C7-F8 23°; Si4-C7-C10-C11 177°; C12-C13-N14-H33 -35° | 0.038
4: C1-N2-C3-Si4 -180°; N2-C3-Si4-C5 173°; C3-Si4-C7-F8 -66°; Si4-C7-C10-C11 176°; C12-C13-N14-H33 -54° | 0.062
5: C1-N2-C3-Si4 -176°; N2-C3-Si4-C5 -172°; C3-Si4-C7-F8 87°; Si4-C7-C10-C11 -73°; C12-C13-N14-H33 -53° | 0.104

## CNC[Si](C)(C)C(F)(F)[C@@H]1CC[C@H]1N

1: C1-N2-C3-Si4 -176°; N2-C3-Si4-C5 -52°; C3-Si4-C7-F8 164°; Si4-C7-C10-C11 171°; C12-C13-N14-H33 41° | 0.000
2: C1-N2-C3-Si4 84°; N2-C3-Si4-C5 -28°; C3-Si4-C7-F8 47°; Si4-C7-C10-C11 174°; C12-C13-N14-H33 178°; hydrogen bond N14-H···N2 2.15 Å | 0.009
3: C1-N2-C3-Si4 -175°; N2-C3-Si4-C5 -171°; C3-Si4-C7-F8 84°; Si4-C7-C10-C11 -69°; C12-C13-N14-H33 179° | 0.030
4: C1-N2-C3-Si4 176°; N2-C3-Si4-C5 54°; C3-Si4-C7-F8 -56°; Si4-C7-C10-C11 -71°; C12-C13-N14-H33 177° | 0.038
5: C1-N2-C3-Si4 178°; N2-C3-Si4-C5 55°; C3-Si4-C7-F8 177°; Si4-C7-C10-C11 -71°; C12-C13-N14-H33 59° | 0.044